Computed torsional profiles (gas phase, the rest relaxed at each angle, atoms numbered as in the SMILES, hydrogens last, from a machine-learned potential, ±0.4 kJ/mol):

N#C/C=C/C[SiH3]

| C3-C4-C5-Si6 angle (degrees) | relative energy (kJ/mol) |
| --- | --- |
| 0 | 8 |
| 15 | 8 |
| 30 | 9 |
| 45 | 8 |
| 60 | 6 |
| 75 | 3 |
| 90 | 1 |
| 105 | 0 |
| 120 | 1 |
| 135 | 4 |
| 150 | 8 |
| 165 | 13 |
| 180 | 15 |
| 195 | 13 |
| 210 | 8 |
| 225 | 4 |
| 240 | 1 |
| 255 | 0 |
| 270 | 1 |
| 285 | 3 |
| 300 | 6 |
| 315 | 8 |
| 330 | 9 |
| 345 | 8 |

C/C(O)=C/Cl

| C1-C2-O3-H9 angle (degrees) | relative energy (kJ/mol) |
| --- | --- |
| 0 | 20 |
| 15 | 20 |
| 30 | 22 |
| 45 | 25 |
| 60 | 29 |
| 75 | 32 |
| 90 | 33 |
| 105 | 30 |
| 120 | 24 |
| 135 | 16 |
| 150 | 8 |
| 165 | 2 |
| 180 | 0 |
| 195 | 2 |
| 210 | 8 |
| 225 | 16 |
| 240 | 24 |
| 255 | 30 |
| 270 | 33 |
| 285 | 32 |
| 300 | 29 |
| 315 | 25 |
| 330 | 22 |
| 345 | 20 |